Distorted molecules, calculated positions (Å), displacements from the relaxed shape (Å), forces (meV/Å, ±9) and work on the way back, half of force times distance (meV). Atoms in the order of the SMILES, hydrogens last

# C#C[C@](O)(CCN)OC

{"atoms": ["C", "C", "C", "O", "C", "C", "N", "O", "C", "H", "H", "H", "H", "H", "H", "H", "H", "H", "H", "H"],
 "positions": [[-2.348, 0.824, 2.038], [-1.501, 0.622, 1.369], [-0.477, 0.063, 0.325], [0.56, -0.716, 1.16], [0.425, 1.105, -0.206], [1.361, 0.631, -1.219], [2.35, 0.064, -0.576], [-1.068, -0.676, -0.632], [-1.822, -1.919, -0.291], [-2.977, 1.241, 2.747], [1.354, -0.911, 0.7], [0.759, 1.817, 0.711], [-0.596, 2.023, -0.661], [1.863, 1.751, -1.75], [1.069, 0.363, -2.083], [3.303, -0.348, -1.251], [3.023, 0.752, 0.11], [-2.626, -1.51, 0.28], [-2.016, -2.322, -1.237], [-1.194, -2.479, 0.198]],
 "displacements": [[-0.044, 0.022, -0.072], [-0.064, 0.209, 0.0], [-0.099, 0.072, -0.102], [0.081, 0.148, 0.037], [0.074, -0.115, -0.083], [-0.063, -0.233, -0.078], [-0.145, -0.013, -0.066], [-0.123, -0.037, 0.07], [-0.142, -0.103, 0.111], [0.084, 0.106, -0.028], [0.03, -0.065, 0.067], [-0.025, 0.06, -0.011], [-0.208, 0.153, -0.072], [0.068, -0.031, -0.145], [0.089, 0.111, -0.16], [0.2, -0.025, -0.039], [-0.048, 0.08, 0.037], [-0.074, 0.074, 0.069], [-0.012, -0.102, 0.118], [-0.138, 0.062, 0.082]],
 "forces": [[-10541.0, 3385.0, 8901.0], [12944.0, -4685.0, -10943.0], [1410.0, -973.0, 3981.0], [-3915.0, -89.0, 1481.0], [-5717.0, 5919.0, 524.0], [1825.0, 10237.0, 1378.0], [11838.0, -3915.0, 2529.0], [-71.0, -705.0, -1244.0], [-897.0, 5525.0, -1546.0], [-974.0, 78.0, 640.0], [904.0, 203.0, -1459.0], [-87.0, -2108.0, -2345.0], [3142.0, -2410.0, 527.0], [-1485.0, -1939.0, 1132.0], [-2635.0, -3470.0, -5439.0], [-3979.0, 1480.0, 2095.0], [-3025.0, -2110.0, -2399.0], [-954.0, -694.0, 282.0], [-846.0, -488.0, -1124.0], [3062.0, -3241.0, 3027.0]],
 "work": [[51.0], [904.0], [308.0], [138.0], [574.0], [1304.0], [916.0], [26.0], [307.0], [46.0], [42.0], [49.0], [530.0], [103.0], [-125.0], [457.0], [56.0], [-19.0], [36.0], [188.0]]}

Sum of the work: 5890 meV. Energy above the relaxed shape: 6793 meV

# CC(=O)CNC(=S)NC(C)=O

{"atoms": ["C", "C", "O", "C", "N", "C", "S", "N", "C", "C", "O", "H", "H", "H", "H", "H", "H", "H", "H", "H", "H"],
 "positions": [[-3.832, -0.696, 0.007], [-2.563, -0.173, 0.245], [-2.23, 0.753, 0.919], [-1.442, -0.911, -0.486], [-0.042, -0.42, -0.194], [1.018, -0.59, -0.567], [1.185, -1.951, -1.763], [2.169, 0.114, -0.385], [2.232, 1.015, 0.488], [3.628, 1.714, 0.601], [1.382, 1.53, 1.087], [-3.857, -1.692, 0.32], [-4.145, -0.804, -1.013], [-4.5, -0.276, 0.517], [-1.462, -1.906, -0.324], [-1.596, -0.967, -1.635], [-0.189, 0.523, 0.549], [3.013, -0.366, -0.855], [4.289, 0.752, 0.472], [3.607, 1.959, 1.74], [3.741, 2.304, 0.007]],
 "displacements": [[0.082, 0.065, 0.019], [-0.023, 0.023, 0.031], [0.096, 0.005, -0.022], [-0.027, -0.026, 0.043], [0.123, -0.157, 0.011], [0.034, 0.103, 0.148], [0.039, 0.008, 0.015], [0.039, 0.125, -0.079], [-0.001, -0.044, -0.066], [-0.005, 0.135, -0.141], [0.109, -0.035, -0.018], [0.082, 0.115, 0.028], [0.017, -0.078, 0.06], [0.141, -0.082, -0.041], [-0.059, 0.041, -0.052], [0.013, -0.126, -0.03], [-0.031, -0.001, 0.107], [0.044, 0.017, -0.136], [-0.104, -0.078, -0.063], [-0.124, 0.022, -0.021], [-0.039, -0.118, -0.061]],
 "forces": [[1400.0, -3470.0, -3694.0], [4791.0, 65.0, -1401.0], [-435.0, 1501.0, 1375.0], [1760.0, 1593.0, -3106.0], [-16465.0, 7964.0, 9305.0], [12005.0, -7278.0, -9572.0], [423.0, 1156.0, 1044.0], [805.0, -5237.0, -3606.0], [6774.0, 5284.0, 734.0], [-2283.0, -16017.0, 14154.0], [-5645.0, 1416.0, 3118.0], [284.0, -1893.0, 669.0], [227.0, 471.0, -735.0], [-5461.0, 3835.0, 3917.0], [-34.0, -3416.0, 1149.0], [344.0, 787.0, 1590.0], [634.0, -2795.0, -2167.0], [-2024.0, 1203.0, 1093.0], [-205.0, 2315.0, 204.0], [608.0, 240.0, -2383.0], [2494.0, 12276.0, -11691.0]],
 "work": [[90.0], [76.0], [32.0], [111.0], [1587.0], [879.0], [-21.0], [169.0], [144.0], [2073.0], [360.0], [88.0], [38.0], [623.0], [99.0], [71.0], [124.0], [109.0], [86.0], [10.0], [416.0]]}

Sum of the work: 7166 meV. Energy above the relaxed shape: 6638 meV

# C#C[SiH2]OCCC=C

{"atoms": ["C", "C", "Si", "O", "C", "C", "C", "C", "H", "H", "H", "H", "H", "H", "H", "H", "H", "H"],
 "positions": [[-0.088, 4.238, 0.185], [-0.438, 3.357, -0.438], [-1.325, 1.836, -1.048], [-0.836, 0.543, -0.029], [0.531, 0.092, 0.153], [0.438, -1.082, 0.975], [-0.134, -2.378, 0.135], [0.459, -3.288, -0.114], [0.313, 5.068, 0.542], [-0.801, 1.614, -2.414], [-2.605, 1.803, -0.899], [0.966, -0.012, -0.76], [0.962, 0.936, 0.768], [-0.141, -1.116, 1.978], [1.481, -1.42, 1.175], [-1.062, -2.325, -0.064], [1.711, -3.598, 0.204], [0.112, -4.251, -0.585]],
 "displacements": [[-0.084, -0.051, 0.0], [0.073, 0.068, -0.161], [-0.078, 0.069, -0.077], [0.016, 0.069, 0.032], [0.029, -0.009, -0.019], [-0.089, 0.104, 0.001], [-0.043, -0.047, -0.1], [-0.103, 0.155, -0.015], [-0.123, -0.099, -0.05], [-0.067, -0.01, -0.068], [0.105, -0.061, 0.053], [-0.048, 0.031, 0.024], [-0.049, 0.038, 0.049], [-0.13, -0.108, 0.07], [-0.082, 0.001, -0.049], [0.069, -0.109, -0.018], [0.109, -0.013, 0.036], [0.036, -0.011, 0.057]],
 "forces": [[2027.0, 4797.0, 3254.0], [-4158.0, -8149.0, -4974.0], [6836.0, -1472.0, 950.0], [-855.0, 1305.0, -1717.0], [-2947.0, 4100.0, 3362.0], [212.0, -5385.0, 777.0], [-5029.0, 19671.0, 7704.0], [15738.0, -21514.0, -4536.0], [1373.0, 2997.0, 1673.0], [-320.0, -4.0, -8.0], [-4997.0, 299.0, 389.0], [1606.0, -585.0, -2413.0], [369.0, -851.0, -880.0], [905.0, 931.0, -1816.0], [-539.0, 231.0, 259.0], [-6654.0, 765.0, -1499.0], [-3508.0, 1545.0, -796.0], [-58.0, 1318.0, 272.0]],
 "work": [[207.0], [28.0], [354.0], [-11.0], [93.0], [289.0], [739.0], [2444.0], [275.0], [-11.0], [261.0], [77.0], [47.0], [173.0], [-16.0], [258.0], [216.0], [1.0]]}

Sum of the work: 5423 meV. Energy above the relaxed shape: 5136 meV

# CO[C@H]1C(=O)OC[C@H]1[S@](C)=O

{"atoms": ["C", "O", "C", "C", "O", "O", "C", "C", "S", "C", "O", "H", "H", "H", "H", "H", "H", "H", "H", "H", "H"],
 "positions": [[-2.016, -1.776, 0.946], [-0.879, -0.926, 1.005], [-0.116, -0.943, -0.135], [-0.689, -0.183, -1.353], [-1.821, -0.122, -1.648], [0.371, 0.387, -1.972], [1.592, 0.23, -1.323], [1.25, -0.31, 0.046], [1.236, 1.04, 1.324], [-0.066, 2.098, 0.602], [2.545, 1.784, 1.015], [-2.524, -1.687, 1.935], [-1.674, -2.827, 0.861], [-2.699, -1.538, 0.15], [0.066, -1.977, -0.474], [2.148, 1.103, -1.262], [2.219, -0.52, -1.877], [2.019, -0.98, 0.458], [-0.018, 3.042, 1.205], [0.196, 2.374, -0.385], [-1.003, 1.639, 0.741]],
 "displacements": [[0.006, 0.007, -0.02], [0.031, -0.029, -0.012], [-0.011, 0.01, -0.014], [-0.022, 0.009, -0.026], [-0.009, -0.019, 0.014], [0.027, -0.016, 0.018], [-0.006, 0.029, -0.017], [0.008, -0.021, -0.044], [-0.021, -0.045, 0.014], [-0.021, -0.02, -0.025], [0.013, -0.006, -0.009], [0.012, -0.005, 0.019], [0.003, -0.014, 0.013], [-0.006, -0.014, 0.002], [0.023, 0.018, -0.033], [0.009, -0.041, 0.021], [0.045, 0.019, -0.018], [0.022, -0.016, -0.03], [0.022, 0.026, -0.035], [0.013, 0.0, 0.019], [-0.002, 0.032, 0.024]],
 "forces": [[54.0, -873.0, 1445.0], [-571.0, 324.0, 418.0], [815.0, -530.0, -865.0], [2527.0, -710.0, 1893.0], [-1590.0, 523.0, -1106.0], [-1600.0, 912.0, -1730.0], [505.0, -3091.0, 196.0], [71.0, 121.0, 1268.0], [1504.0, 1250.0, -1186.0], [1338.0, 1193.0, 1920.0], [-1621.0, -956.0, 545.0], [371.0, 66.0, -845.0], [-182.0, 414.0, -134.0], [-109.0, 226.0, -312.0], [-216.0, -29.0, -48.0], [719.0, 1939.0, 1.0], [-595.0, 566.0, 356.0], [-331.0, 156.0, -249.0], [-42.0, -918.0, -350.0], [106.0, -42.0, -1103.0], [-1153.0, -542.0, -115.0]],
 "work": [[17.0], [16.0], [1.0], [56.0], [6.0], [44.0], [48.0], [29.0], [52.0], [50.0], [10.0], [6.0], [4.0], [2.0], [2.0], [37.0], [11.0], [1.0], [6.0], [10.0], [9.0]]}

Sum of the work: 417 meV. Energy above the relaxed shape: 417 meV

# ClCC1=C[C@H]1Cl

{"atoms": ["Cl", "C", "C", "C", "C", "Cl", "H", "H", "H", "H"],
 "positions": [[1.764, -0.778, -1.914], [1.137, 0.398, -0.845], [-0.022, -0.065, -0.182], [-0.825, -1.029, 0.129], [-1.026, 0.28, 0.973], [-0.485, 0.408, 2.603], [1.88, 0.78, -0.189], [0.791, 1.235, -1.471], [-1.216, -2.023, 0.038], [-1.857, 0.826, 0.715]],
 "displacements": [[-0.057, -0.026, 0.028], [0.04, -0.059, 0.01], [0.043, 0.02, -0.041], [0.046, 0.024, -0.047], [0.032, 0.066, 0.069], [0.03, 0.063, -0.008], [0.022, 0.017, -0.048], [-0.024, -0.081, -0.013], [-0.035, 0.053, -0.045], [0.046, -0.046, -0.047]],
 "forces": [[913.0, -1270.0, -989.0], [-467.0, 2133.0, -1361.0], [-2101.0, -466.0, 2769.0], [-596.0, 1083.0, 1241.0], [2506.0, -2964.0, -2905.0], [137.0, 8.0, 597.0], [637.0, 109.0, 641.0], [423.0, 1.0, 153.0], [172.0, -107.0, -86.0], [-1622.0, 1473.0, -60.0]],
 "work": [[23.0], [79.0], [107.0], [30.0], [158.0], [0.0], [7.0], [6.0], [4.0], [70.0]]}

Sum of the work: 484 meV. Energy above the relaxed shape: 499 meV

# C#C[C@H]1C[C@@H]1C=O

{"atoms": ["C", "C", "C", "C", "C", "C", "O", "H", "H", "H", "H", "H", "H"],
 "positions": [[1.879, 0.618, -2.203], [1.424, 0.242, -1.092], [0.589, -0.183, 0.068], [0.076, 0.957, 0.887], [-0.802, -0.215, 0.045], [-1.468, -1.09, 0.699], [-1.079, -1.699, 2.087], [2.352, 0.795, -3.047], [1.19, -0.863, 0.746], [-0.096, 0.842, 1.768], [-0.271, 2.025, 0.538], [-1.436, 0.08, -0.889], [-2.392, -1.663, 0.668]],
 "displacements": [[0.016, 0.025, -0.013], [0.095, -0.042, 0.063], [-0.087, -0.111, -0.007], [0.197, 0.009, 0.071], [0.047, -0.066, -0.038], [-0.032, 0.145, -0.199], [-0.111, -0.097, 0.135], [0.01, -0.069, 0.052], [0.033, -0.036, 0.066], [0.027, -0.028, -0.124], [-0.094, 0.086, 0.145], [-0.086, -0.019, -0.049], [-0.05, 0.05, 0.176]],
 "forces": [[-3284.0, -2235.0, 7300.0], [157.0, 663.0, -3538.0], [6839.0, 1623.0, 508.0], [-1119.0, 2737.0, -10808.0], [-1107.0, 5402.0, -5588.0], [-2892.0, -9492.0, 12580.0], [-767.0, 3281.0, -6408.0], [1909.0, 873.0, -3360.0], [-1354.0, 281.0, -958.0], [-1512.0, -1782.0, 10228.0], [1347.0, -2370.0, 15.0], [1871.0, 82.0, 1443.0], [-85.0, 936.0, -1415.0]],
 "work": [[102.0], [118.0], [389.0], [482.0], [98.0], [1894.0], [549.0], [108.0], [59.0], [630.0], [164.0], [117.0], [99.0]]}

Sum of the work: 4808 meV. Energy above the relaxed shape: 5456 meV

# NC/C=C\COO

{"atoms": ["N", "C", "C", "C", "C", "O", "O", "H", "H", "H", "H", "H", "H", "H", "H", "H"],
 "positions": [[0.874, 1.596, 0.611], [-0.556, 1.202, 0.572], [-0.721, -0.237, 1.012], [-0.529, -1.386, 0.26], [-0.267, -1.441, -1.203], [0.357, -0.305, -1.775], [1.716, -0.299, -1.29], [1.197, 1.536, 1.593], [0.93, 2.518, 0.365], [-0.88, 1.236, -0.478], [-1.217, 1.771, 1.155], [-0.93, -0.414, 2.079], [-0.681, -2.282, 0.786], [0.409, -2.382, -1.334], [-1.174, -1.653, -1.772], [1.562, 0.42, -0.593]],
 "displacements": [[0.028, 0.008, -0.006], [0.013, 0.03, 0.014], [-0.011, 0.016, -0.006], [0.038, -0.032, -0.016], [-0.016, 0.023, -0.014], [0.011, 0.026, 0.005], [0.013, -0.027, -0.016], [0.006, 0.029, 0.027], [-0.002, -0.044, 0.01], [0.009, -0.035, -0.003], [-0.008, -0.033, -0.022], [-0.003, -0.022, 0.008], [0.013, 0.028, 0.014], [0.023, -0.047, 0.021], [-0.001, -0.044, -0.012], [-0.025, 0.005, -0.016]],
 "forces": [[-574.0, -2703.0, 1799.0], [548.0, -1991.0, -1556.0], [620.0, -1938.0, -437.0], [-811.0, 3865.0, 934.0], [1680.0, -2150.0, -124.0], [-620.0, -646.0, -263.0], [-334.0, 1055.0, 933.0], [-145.0, -8.0, -878.0], [359.0, 2894.0, -827.0], [174.0, 329.0, 382.0], [-652.0, 1203.0, 890.0], [90.0, 196.0, -477.0], [-64.0, -1261.0, 367.0], [-924.0, 1568.0, -186.0], [-14.0, 330.0, -54.0], [666.0, -744.0, -502.0]],
 "work": [[24.0], [37.0], [18.0], [85.0], [37.0], [12.0], [24.0], [12.0], [68.0], [6.0], [27.0], [4.0], [16.0], [49.0], [7.0], [6.0]]}

Sum of the work: 433 meV. Energy above the relaxed shape: 441 meV